Computed conformers (gas phase, atoms numbered as in the SMILES, hydrogens last, ±0.4 kJ/mol)

C1C[C@@H]2CNCC[C@]23CCN[C@H]3C1

conformer,shape,energy above the lowest (kJ/mol)
1,differs in other angles,0.00
2,differs in other angles,0.91
3,differs in other angles,6.84

C1C[C@@H]2CNCC[C@]23NCO[C@@H]3C1

conformer,shape,energy above the lowest (kJ/mol)
1,C4 on C3 equatorial; C7 on C8 equatorial; N9 on C8 axial; O11 on C12 equatorial; C2 on C3 equatorial; N9 on C8 axial; C12 on C8 equatorial,0.00
2,differs in other angles,10.66
3,differs in other angles,14.77
4,differs in other angles,26.25

C1C[C@@H]2CNCC[C@]23NCO[C@H]3C1

conformer,shape,energy above the lowest (kJ/mol)
1,differs in other angles,0.00
2,differs in other angles,2.18
3,differs in other angles,5.40
4,differs in other angles,7.49

C1C[C@@H]2CNCC[C@@H]2CN1

conformer,shape,energy above the lowest (kJ/mol)
1,C4 on C3 equatorial; C7 on C8 axial; C2 on C3 axial; C9 on C8 equatorial,0.00
2,differs in other angles,26.53
3,differs in other angles,28.71